Calculated geometry of C=C[C@@H](OC)O/C=C/OC, C7H12O3 (isolated molecules, Å, at the energy minimum):

22
C=C[C@@H](OC)O/C=C/OC
O 1.47 -0.55 1.14
C -1.15 1.42 -1.44
H 2.71 0.71 0.05
C 2.74 0.04 0.90
C -0.85 -1.62 2.12
H -1.60 0.34 2.05
H 3.07 0.59 1.78
C -1.42 -0.28 -3.02
C -0.75 -0.31 1.91
C -0.30 0.71 -0.69
H -0.35 -0.39 -3.20
H 3.43 -0.78 0.70
H -1.73 -1.01 -2.27
H 0.88 1.04 2.28
H 0.03 -0.29 -0.91
C 0.50 0.39 1.48
H -1.96 -0.45 -3.94
O 0.25 1.30 0.42
H -1.44 2.42 -1.16
H -1.78 -2.06 2.43
H -0.00 -2.27 1.97
O -1.73 1.03 -2.61

Rotational constants (GHz): 1.931, 0.732, 0.648